Calculated isomers (gas phase, 298.15 K)

**C13H20F3N5O (±0.3 kcal/mol)**

isomer: enthalpy above the lowest of these (kcal/mol)
N[C@H]1C[C@H](/C=N/O)[C@@H](CCCc2nc[nH]n2)C[C@H]1C(F)(F)F: 0.0
N[C@H]1C[C@H](/C=N/O)[C@H](CCCc2nc[nH]n2)C[C@@H]1C(F)(F)F: 1.5
N[C@H]1C[C@H](/C=N\O)[C@@H](CCCc2nc[nH]n2)C[C@H]1C(F)(F)F: 2.0
N[C@H]1C[C@H](/C=N\O)[C@H](CCCc2nc[nH]n2)C[C@H]1C(F)(F)F: 3.2

**C8H14OSSi (±0.2 kcal/mol)**

C=C/C=C(\C(=O)S)[Si](C)(C)C: 0.0
C=C/C=C(/C(=O)S)[Si](C)(C)C: 0.2

**C5H6BrF3O (±0.5 kcal/mol)**

FC(F)(F)[C@H]1CO[C@H](Br)C1: 0.0
FC(F)(F)[C@H]1C[C@H](Br)CO1: 4.6